Conformers, computed (gas phase, atoms numbered as in the SMILES, hydrogens last, machine-learned potential, ±0.1 kcal/mol)

**CCC(=O)C[C@@H](O)CC**

conformer,shape,relative energy (kcal/mol)
1,C1-C2-C3-O4 -1°; C2-C3-C5-C6 173°; C3-C5-C6-O7 61°; C5-C6-O7-H18 -63°; C5-C6-C8-C9 177°; hydrogen bond O7-H···O4 2.08 Å,0.00
2,C1-C2-C3-O4 -1°; C2-C3-C5-C6 170°; C3-C5-C6-O7 63°; C5-C6-O7-H18 -62°; C5-C6-C8-C9 -62°; hydrogen bond O7-H···O4 2.07 Å,0.73
3,C1-C2-C3-O4 7°; C2-C3-C5-C6 -158°; C3-C5-C6-O7 -63°; C5-C6-O7-H18 58°; C5-C6-C8-C9 60°; hydrogen bond O7-H···O4 2.06 Å,1.53
4,C1-C2-C3-O4 4°; C2-C3-C5-C6 -155°; C3-C5-C6-O7 -65°; C5-C6-O7-H18 57°; C5-C6-C8-C9 59°; hydrogen bond O7-H···O4 2.06 Å,1.53
5,C1-C2-C3-O4 90°; C2-C3-C5-C6 166°; C3-C5-C6-O7 63°; C5-C6-O7-H18 -61°; C5-C6-C8-C9 -61°; hydrogen bond O7-H···O4 2.06 Å,1.71

**CCC(=O)C[C@@H](O)CCO**

conformer,shape,relative energy (kcal/mol)
1,C1-C2-C3-O4 -97°; C2-C3-C5-C6 -156°; C3-C5-C6-O7 -60°; C5-C6-O7-H19 53°; C5-C6-C8-C9 174°; hydrogen bond O7-H···O4 1.97 Å; hydrogen bond O10-H···O7 2.00 Å,0.00
2,C1-C2-C3-O4 89°; C2-C3-C5-C6 166°; C3-C5-C6-O7 62°; C5-C6-O7-H19 -62°; C5-C6-C8-C9 175°; hydrogen bond O7-H···O4 2.06 Å,0.62